Tautomers (computed, isolated molecules, 298.15 K, from a machine-learned potential, ±3 kJ/mol)

tautomer A: tautomer B; ΔH (A to B) (kJ/mol); ΔG (A to B) (kJ/mol)
NC(O)=C1CCC(OC(F)(F)F)=C1O: NC(=O)C1CCC(OC(F)(F)F)C1=O; -111.4; -107.8
N=C(O)C1CCC(OC(F)(F)F)=C1O: NC(=O)C1CCC(OC(F)(F)F)C1=O; -95.1; -93.8
N=C(O)C1=C(O)C(OC(F)(F)F)CC1: NC(=O)C1CCC(OC(F)(F)F)C1=O; -54.9; -56.0
N=C(O)C1CCC(OC(F)(F)F)C1=O: NC(=O)C1CCC(OC(F)(F)F)C1=O; -61.1; -60.9
CC=C(OCC=CCc1ccccc1)C(C)=O: C=CC(OCC=CCc1ccccc1)C(C)=O; 23.7; 22.9
C=CC(OCC=CCc1ccccc1)=C(C)O: C=CC(OCC=CCc1ccccc1)C(C)=O; -14.6; -17.8
C=C(O)C(=CC)OCC=CCc1ccccc1: C=CC(OCC=CCc1ccccc1)C(C)=O; -25.2; -27.1
C=CC(OCC=CCc1ccccc1)C(=C)O: C=CC(OCC=CCc1ccccc1)C(C)=O; -45.4; -47.7
CNN=CC(=O)OC: CN=NCC(=O)OC; 21.8; 19.8
CN=NC=C(O)OC: CN=NCC(=O)OC; -48.7; -54.8